Calculated bond dissociation enthalpy by substituent (isolated molecules, 298.15 K, machine-learned potential, ±2 kJ/mol):

substituent: molecule | product | bond dissociation enthalpy (kJ/mol)
phenyl: CCCC(N)Cc1ccccc1 | CCC[CH]N + [CH2]c1ccccc1 | 301.6
ethynyl: C#CCC(N)CCC | C#C[CH2] + CCC[CH]N | 306.3
dimethylamino: CCCC(N)CN(C)C | CCC[CH]N + [CH2]N(C)C | 315.6
methylthio: CCCC(N)CSC | CCC[CH]N + [CH2]SC | 318.2
formyl: CCCC(N)CC=O | CCC[CH]N + [CH2]C=O | 318.5
mercapto: CCCC(N)CS | CCC[CH]N + [CH2]S | 325.5
acetamido: CCCC(N)CNC(C)=O | CCC[CH]N + [CH2]NC(C)=O | 328.3
cyclopropyl: CCCC(N)CC1CC1 | CCC[CH]N + [CH2]C1CC1 | 336.2
tert-butyl: CCCC(N)CC(C)(C)C | CCC[CH]N + [CH2]C(C)(C)C | 337.2
methoxy: CCCC(N)COC | CCC[CH]N + [CH2]OC | 337.4
methoxycarbonyl: CCCC(N)CC(=O)OC | CCC[CH]N + [CH2]C(=O)OC | 338.2
methyl: CCCC(N)CC | CCC[CH]N + [CH2]C | 341.8
ethyl: CCCC(N)CCC | [CH2]CC + CCC[CH]N | 344.1
hydroxy: CCCC(N)CO | CCC[CH]N + [CH2]O | 344.5
aminomethyl: CCCC(N)CCN | CCC[CH]N + [CH2]CN | 345.5
H: CCCC(C)N | CCC[CH]N + [CH3] | 348.5
hydroxymethyl: CCCC(N)CCO | CCC[CH]N + [CH2]CO | 350.8
bromo: CCCC(N)CBr | CCC[CH]N + [CH2]Br | 353.0
nitro: CCCC(N)C[N+](=O)[O-] | CCC[CH]N + [CH2][N+](=O)[O-] | 353.1
trifluoromethyl: CCCC(N)CC(F)(F)F | CCC[CH]N + [CH2]C(F)(F)F | 358.7

4-cyanophenyl: N#Cc1ccc(CC(N)(C#N)C=O)cc1 | [CH2]c1ccc(C#N)cc1 + N#C[C](N)C=O | 200.4
4-aminophenyl: N#CC(N)(C=O)Cc1ccc(N)cc1 | N#C[C](N)C=O + [CH2]c1ccc(N)cc1 | 203.6
dihydroxyboryl: N#CC(N)(C=O)CB(O)O | N#C[C](N)C=O + [CH2]B(O)O | 252.0
cyanomethyl: N#CCCC(N)(C#N)C=O | [CH2]CC#N + N#C[C](N)C=O | 252.6
H: CC(N)(C#N)C=O | [CH3] + N#C[C](N)C=O | 255.3
fluoromethyl: N#CC(N)(C=O)CCF | N#C[C](N)C=O + [CH2]CF | 257.2
2-oxopropyl: CC(=O)CCC(N)(C#N)C=O | [CH2]CC(C)=O + N#C[C](N)C=O | 259.7